# Computed torsional energies (isolated molecules, the rest relaxed at each angle, atoms numbered as in the SMILES, hydrogens last, ±0.4 kJ/mol)

## CO[C@@H]1CC=CCC1

| C1-O2-C3-C4 angle (degrees) | torsional energy (kJ/mol) |
| --- | --- |
| -120 | 6 |
| -60 | 0 |
| 0 | 21 |
| 60 | 9 |
| 120 | 20 |
| 180 | 2 |

## CC(=O)N/C=C/C#N

| C2-N4-C5-C6 angle (degrees) | torsional energy (kJ/mol) |
| --- | --- |
| -120 | 22 |
| -60 | 23 |
| 0 | 3 |
| 60 | 23 |
| 120 | 22 |
| 180 | 0 |

## [C-]#[N+]CCO

| N2-C3-C4-O5 angle (degrees) | torsional energy (kJ/mol) |
| --- | --- |
| -120 | 14 |
| -60 | 3 |
| 0 | 30 |
| 60 | 3 |
| 120 | 14 |
| 180 | 0 |

## CC#C[C@@H]1COC(=O)[C@@H]1SC

| C7-C9-S10-C11 angle (degrees) | torsional energy (kJ/mol) |
| --- | --- |
| -120 | 34 |
| -60 | 10 |
| 0 | 11 |
| 60 | 0 |
| 120 | 16 |
| 180 | 15 |

## C1=C[C@@H](c2ccncc2)CCC1

| C2-C3-C4-C5 angle (degrees) | torsional energy (kJ/mol) |
| --- | --- |
| -120 | 1 |
| -60 | 7 |
| 0 | 7 |
| 60 | 1 |
| 120 | 7 |
| 180 | 7 |